## Bonds broken and formed, computed (gas phase, 298.15 K, bond dissociation enthalpies in kJ/mol, ±3 kJ/mol)

CN(C)c1cc(-c2ccccc2)no1 + ClCl (chlorine) -> CN(CCl)c1cc(-c2ccccc2)no1 + Cl (hydrogen chloride): ΔH -132 kJ/mol
  broken: C-H in CN(C)c1cc(-c2ccccc2)no1 387, Cl-Cl in ClCl (chlorine) 242
  formed: C-Cl in CN(CCl)c1cc(-c2ccccc2)no1 330, H-Cl in Cl (hydrogen chloride) 431